Computed vibrations of C[C@H]([C@H]1CCNC[C@@H]2CCCC[C@H]2C1)[C@@H]1CN[C@H]1CN, C17H33N3 (isolated molecules, harmonic)

Harmonic vibrations (cm^-1): 21, 51, 65, 78, 93, 112, 130, 145, 166, 186, 196, 206, 219, 256, 260, 269, 290, 308, 314, 333, 347, 376, 395, 430, 434, 451, 460, 472, 515, 537, 556, 606, 614, 721, 727, 776, 781, 803, 813, 834, 842, 863, 887, 892, 906, 926, 935, 937, 950, 971, 981, 987, 999, 1009, 1014, 1038, 1044, 1054, 1063, 1075, 1080, 1091, 1098, 1105, 1122, 1127, 1132, 1140, 1152, 1164, 1179, 1184, 1196, 1218, 1224, 1243, 1248, 1252, 1266, 1271, 1276, 1288, 1297, 1303, 1310, 1326, 1330, 1331, 1340, 1345, 1349, 1360, 1370, 1374, 1381, 1382, 1385, 1389, 1390, 1397, 1400, 1410, 1415, 1419, 1424, 1434, 1479, 1488, 1489, 1490, 1492, 1494, 1502, 1503, 1506, 1507, 1511, 1518, 1524, 1658, 2966, 2969, 2985, 2991, 3000, 3004, 3008, 3012, 3014, 3019, 3020, 3027, 3032, 3034, 3042, 3048, 3052, 3053, 3054, 3059, 3064, 3067, 3070, 3076, 3077, 3080, 3085, 3106, 3118, 3502, 3519, 3579, 3592
Zero-point energy: 13.460 eV
Entropy at 298.15 K (vibrations below 60 cm^-1 counted as 60): 598.9 J/(mol K)
Rotational constants (GHz): 0.593, 0.195, 0.164